Calculated reaction enthalpies from bond strengths (gas phase, 298.15 K, bond dissociation enthalpies in kJ/mol, from a machine-learned potential, ±2 kJ/mol):

CC(=O)C=CC(=O)CCF + [H][H] → CC(=O)C=CC(C)=O + CF
Broken: C-C in CC(=O)C=CC(=O)CCF 357, H-H in [H][H] 435
Formed: C-H in CC(=O)C=CC(C)=O 402, C-H in CF 423
ΔH = 792 - 825 = -33 kJ/mol

CC(=O)C=CC(C)=O + N → CC(N)=O + C=CC(C)=O
Broken: C-C in CC(=O)C=CC(C)=O 395, N-H in N 449
Formed: C-N in CC(N)=O 410, C-H in C=CC(C)=O 463
ΔH = 844 - 873 = -29 kJ/mol

CC(=O)C=CC(F)(F)F + Br → CC(=O)C=CBr + FC(F)F
Broken: C-C in CC(=O)C=CC(F)(F)F 448, Br-H in Br 365
Formed: C-Br in CC(=O)C=CBr 331, C-H in FC(F)F 446
ΔH = 813 - 777 = 36 kJ/mol

CC(=O)C=CP(C)C + OO → CC(=O)C=C(O)P(C)C + O
Broken: C-H in CC(=O)C=CP(C)C 429, O-O in OO 210
Formed: C-O in CC(=O)C=C(O)P(C)C 464, H-O in O 496
ΔH = 639 - 960 = -321 kJ/mol

CC(=O)C=C[Si](C)(C)C + Cl → CC(=O)Cl + C=C[Si](C)(C)C
Broken: C-C in CC(=O)C=C[Si](C)(C)C 388, Cl-H in Cl 431
Formed: C-Cl in CC(=O)Cl 352, C-H in C=C[Si](C)(C)C 448
ΔH = 819 - 800 = 19 kJ/mol